# Isomers (calculated, gas phase, 298.15 K)

## C7H8O3 (±0.8 kJ/mol)

isomer,relative enthalpy (kJ/mol)
C#C[C@H]1C[C@@H](CO)C(=O)O1,1.3
C#C[C@H]1C[C@H](CO)C(=O)O1,0.0

## C9H9NO (±2 kJ/mol)

isomer,relative enthalpy (kJ/mol)
C#CC[C@H]1CN1c1ccco1,261.8
COc1ccc([C@H]2C=N2)cc1,135.7
N#C[C@H]1CC[C@@H]1c1ccco1,50.4
O=C(c1ccncc1)C1CC1,0.0

## C3H6BrClN2O (±1.5 kJ/mol)

isomer,relative enthalpy (kJ/mol)
N[C@H](Cl)C(=O)NCBr,20.3
O=C(NCCl)NCBr,0.0

## C13H22ClN3OS (±3 kJ/mol)

isomer,relative enthalpy (kJ/mol)
COc1ccc(S)c([C@](Cl)(CNN)[C@@H](N)C(C)C)c1,48.2
CNCC[C@H]1C[C@H](C#N)[C@@]2(Cl)[C@@H](NS[C@H]2OC)[C@@H]1C,0.0

## C13H21BrN2O5 (±1.3 kJ/mol)

isomer,relative enthalpy (kJ/mol)
C[C@H]1[C@@H](CN)[C@H]2OCO[C@H](C(=O)N3C[C@H]3Br)[C@]2(O)C[C@H]1O,27.7
C[C@H]1[C@H](CN)[C@H]2OCO[C@H](C(=O)N3C[C@@H]3Br)[C@@]2(O)C[C@@H]1O,16.3
C[C@H]1[C@H](CN)[C@H]2OCO[C@H](C(=O)N3C[C@@H]3Br)[C@@]2(O)C[C@H]1O,14.2
C[C@H]1[C@@H](CN)[C@H]2OCO[C@H](C(=O)N3C[C@H]3Br)[C@@]2(O)C[C@@H]1O,0.0

## C14H20O2 (±1.1 kJ/mol)

isomer,relative enthalpy (kJ/mol)
COc1ccc([C@H]2CC[C@H](CCO)C2)cc1,0.4
COc1ccc([C@H]2CC[C@@H](CCO)C2)cc1,0.0

## C11H21N3O (±1 kJ/mol)

isomer,relative enthalpy (kJ/mol)
CN(CC#N)[C@]1(C)CCN[C@H](CCO)C1,7.5
CN(CC#N)[C@]1(C)CCN[C@@H](CCO)C1,0.0

## C13H19NS (±3 kJ/mol)

isomer,relative enthalpy (kJ/mol)
CN(c1ccccc1)[C@H]1CCCCSC1,62.8
CSN1CCC(Cc2ccccc2)CC1,48.6
CSC1CCN(Cc2ccccc2)CC1,38.2
CS[C@H]1CCC[C@H](Cc2ccccc2)N1,0.0